Vibrations (computed, gas phase, harmonic):

C1=C(c2cccs2)C[C@H]1Cc1ccccc1, C15H14S

Harmonic vibrations (cm^-1): 27, 30, 36, 69, 95, 117, 166, 225, 272, 344, 374, 396, 411, 424, 467, 509, 529, 590, 592, 629, 656, 709, 711, 751, 760, 810, 822, 832, 847, 859, 862, 893, 902, 915, 928, 975, 987, 1001, 1004, 1019, 1030, 1050, 1065, 1084, 1095, 1102, 1134, 1171, 1180, 1198, 1206, 1228, 1234, 1243, 1269, 1310, 1329, 1339, 1358, 1372, 1382, 1470, 1478, 1487, 1490, 1532, 1550, 1632, 1654, 1665, 3027, 3041, 3047, 3079, 3102, 3166, 3169, 3184, 3193, 3194, 3206, 3210, 3226, 3254
Zero-point energy: 152.9 kcal/mol
Entropy at 298.15 K (vibrations below 60 cm^-1 counted as 60): 495.8 J/(mol K)
Rotational constants (GHz): 1.375, 0.193, 0.175

NS(=O)(=O)CC(=O)Nc1cncc(CC#Cc2ccccc2)c1, C16H15N3O3S

Harmonic vibrations (cm^-1): 11, 19, 28, 34, 36, 58, 69, 87, 94, 119, 154, 199, 227, 232, 250, 270, 296, 320, 339, 370, 381, 402, 408, 451, 465, 466, 483, 506, 517, 524, 536, 554, 568, 617, 630, 638, 694, 705, 712, 722, 733, 770, 789, 805, 864, 878, 883, 927, 942, 942, 959, 973, 978, 994, 995, 1010, 1010, 1018, 1041, 1052, 1069, 1100, 1133, 1173, 1173, 1195, 1200, 1201, 1234, 1250, 1267, 1281, 1288, 1306, 1308, 1344, 1358, 1365, 1423, 1445, 1461, 1472, 1477, 1500, 1532, 1588, 1592, 1620, 1637, 1649, 1650, 1747, 2302, 3034, 3074, 3078, 3149, 3162, 3162, 3182, 3189, 3196, 3203, 3210, 3255, 3538, 3547, 3671
Zero-point energy: 182.6 kcal/mol
Entropy at 298.15 K (vibrations below 60 cm^-1 counted as 60): 638.2 J/(mol K)
Rotational constants (GHz): 0.282, 0.138, 0.096

CC[C@H]1C[C@H]2C[C@H]2[C@H](OC(F)(F)F)O1, C9H13F3O2

Harmonic vibrations (cm^-1): 21, 59, 60, 104, 128, 153, 198, 219, 254, 304, 338, 365, 399, 451, 458, 485, 517, 570, 628, 672, 680, 755, 765, 817, 829, 841, 867, 897, 942, 964, 1007, 1018, 1046, 1059, 1068, 1084, 1106, 1134, 1143, 1163, 1177, 1186, 1197, 1230, 1257, 1273, 1306, 1312, 1314, 1359, 1377, 1396, 1410, 1411, 1419, 1430, 1437, 1482, 1490, 1504, 1506, 1516, 3028, 3034, 3041, 3044, 3078, 3092, 3101, 3116, 3137, 3138, 3177, 3198, 3235
Zero-point energy: 137.2 kcal/mol
Entropy at 298.15 K (vibrations below 60 cm^-1 counted as 60): 475.9 J/(mol K)
Rotational constants (GHz): 0.925, 0.558, 0.396

CC[C@H]1C[C@H]2C[C@H]2[C@@H](OC(F)(F)F)O1, C9H13F3O2

Harmonic vibrations (cm^-1): 28, 58, 63, 104, 110, 176, 193, 211, 244, 301, 328, 371, 396, 442, 471, 489, 515, 576, 630, 658, 691, 721, 782, 797, 834, 862, 892, 930, 942, 973, 990, 1038, 1042, 1072, 1083, 1092, 1108, 1130, 1135, 1167, 1172, 1194, 1204, 1232, 1255, 1276, 1306, 1312, 1316, 1359, 1371, 1391, 1413, 1419, 1420, 1426, 1443, 1482, 1492, 1503, 1506, 1518, 2966, 3011, 3036, 3041, 3042, 3079, 3090, 3116, 3135, 3148, 3175, 3187, 3243
Zero-point energy: 137.1 kcal/mol
Entropy at 298.15 K (vibrations below 60 cm^-1 counted as 60): 477.1 J/(mol K)
Rotational constants (GHz): 0.961, 0.512, 0.371

S/C=C(/Oc1ccccc1)C1CC1, C11H12OS

Harmonic vibrations (cm^-1): 31, 43, 49, 91, 142, 202, 205, 248, 276, 298, 319, 420, 438, 507, 556, 559, 620, 672, 700, 707, 770, 798, 805, 834, 841, 842, 875, 909, 922, 968, 980, 985, 998, 1017, 1044, 1056, 1085, 1092, 1099, 1132, 1170, 1185, 1196, 1207, 1229, 1261, 1305, 1325, 1353, 1408, 1473, 1491, 1511, 1528, 1640, 1647, 1681, 2710, 3144, 3146, 3156, 3184, 3191, 3201, 3204, 3206, 3213, 3234, 3250
Zero-point energy: 125.2 kcal/mol
Entropy at 298.15 K (vibrations below 60 cm^-1 counted as 60): 464.9 J/(mol K)
Rotational constants (GHz): 1.403, 0.398, 0.363